## Calculated tautomeric equilibria (gas phase, 298.15 K, ±0.02 eV)

tautomer A: tautomer B, ΔH (A to B) (eV), ΔG (A to B) (eV), B at equilibrium (%)
O=CCNC(=O)c1cccc(O)c1: O=CC=NC(=O)C1=CC(O)=CCC1, 1.719, 1.698, <1
O=CCNC(=O)c1cccc(O)c1: O=CCNC(=O)C1=CC(=O)C=CC1, 0.742, 0.719, <1
O=CCNC(=O)c1cccc(O)c1: O=CCN=C(O)c1cccc(O)c1, 0.637, 0.666, <1
O=CCNC(=O)c1cccc(O)c1: O=CC=NC(O)=C1C=CCC(O)=C1, 1.803, 1.784, <1
O=CCNC(=O)c1cccc(S)c1: O=CCN=C(O)C1=CC=CC(=S)C1, 1.628, 1.651, <1
O=CCNC(=O)c1cccc(S)c1: O=CCNC(=O)C1=CC=CC(=S)C1, 1.065, 1.065, <1
O=CCNC(=O)c1cccc(S)c1: O=CC=NC(O)=C1CC=CC(=S)C1, 2.085, 2.102, <1
O=CCNC(=O)c1cccc(S)c1: O=CC=NC(=O)C1C=CCC(S)=C1, 1.892, 1.868, <1